Tautomeric equilibria, computed (gas phase, 298.15 K, ±2 kJ/mol):

tautomer A: tautomer B; ΔH (A to B) (kJ/mol); ΔG (A to B) (kJ/mol); B at equilibrium (%)
CC(=O)CN(C)C(=O)CC(N)=O: C=C(O)CN(C)C(=O)C=C(N)O; 70.1; 74.8; <1
CC(=O)CN(C)C(=O)CC(N)=O: C=C(O)CN(C)C(=O)CC(N)=O; 44.9; 47.0; <1
CC(=O)CN(C)C(=O)CC(N)=O: C=C(O)CN(C)C(=O)CC(=N)O; 99.1; 102.0; <1
CC(=O)CN(C)C(=O)CC(N)=O: CC(=O)CN(C)C(O)=CC(=N)O; 95.8; 98.0; <1